Bond dissociation enthalpies, calculated (gas phase, 298.15 K, machine-learned potential, ±2 kJ/mol)

CC(=O)CC=CP

bond: radicals formed, bond dissociation enthalpy (kJ/mol)
C-H: CC(=O)C[C]=CP + [H], 446
C-H: CC(=O)CC=[C]P + [H], 432
C-H: [CH2]C(=O)CC=CP + [H], 403
C-C: [CH2]C(C)=O + [CH]=CP, 390
C-C: [CH3] + O=[C]CC=CP, 352
C-P: [CH]=CCC(C)=O + [PH2], 342
C-H: CC(=O)[CH]C=CP + [H], 331
P-H: CC(=O)CC=C[PH] + [H], 317
C-C: C[C]=O + [CH2]C=CP, 281

N#CC1CCCC1O

C-C: [C]#N + OC1[CH]CCC1, 498
O-H: N#CC1CCCC1[O] + [H], 444
C-H: N#CC1CC[CH]C1O + [H], 412
C-H: N#CC1[CH]CCC1O + [H], 410
C-H: N#CC1C[CH]CC1O + [H], 406
C-H: N#CC1CCC[C]1O + [H], 401
C-O: N#CC1[CH]CCC1 + [OH], 396
C-H: N#C[C]1CCCC1O + [H], 377

C=CC=Cn1cccc1

C-H: C=CC=Cn1[c]ccc1 + [H], 501
C-H: C=CC=Cn1c[c]cc1 + [H], 501
C-C: [CH]=C + [CH]=Cn1cccc1, 493
C-H: [CH]=CC=Cn1cccc1 + [H], 468
C-H: C=CC=[C]n1cccc1 + [H], 460
C-H: C=C[C]=Cn1cccc1 + [H], 437
C-H: C=[C]C=Cn1cccc1 + [H], 419
C-N: [CH]=CC=C + C1=C[N]C=C1, 397

CC1CCC2CCOC12

C-H: [CH2]C1CCC2CCOC12 + [H], 425
C-H: CC1CC[C]2CCOC21 + [H], 420
C-H: CC1[CH]CC2CCOC12 + [H], 419
C-H: CC1CCC2[CH]COC12 + [H], 413
C-H: CC1C[CH]C2CCOC12 + [H], 409
C-H: C[C]1CCC2CCOC12 + [H], 405
C-H: CC1CCC2CCO[C]12 + [H], 403
C-H: CC1CCC2C[CH]OC12 + [H], 395
C-C: [CH3] + [CH]1CCC2CCOC12, 373